## Reaction enthalpies from bond strengths, calculated (gas phase, 298.15 K, bond dissociation enthalpies in kJ/mol, ±1.9 kJ/mol)

C=CCC(=O)CBr + N -> NCC(=O)CBr + C=C
Broken: C-C in C=CCC(=O)CBr 393.4, N-H in N 448.6
Formed: C-N in NCC(=O)CBr 334.6, C-H in C=C 462.1
ΔH = 842.0 - 796.7 = 45.3 kJ/mol